# Calculated molecules in contact (gas phase, best geometry found, against the relaxed molecules far apart, from a machine-learned potential, ±0.4 kJ/mol)

| pair | energy gained on contact (kJ/mol) | closest contact |
| --- | --- | --- |
| [OH-] with NN | 100.9 | O···H 1.90 Å |
| NCC[P@@H]CO with OC=O | 35.5 | N···H 1.72 Å |
| CCO with CCO | 27.5 | O···H 1.90 Å |
| CCl with O=c1cc[nH]c(=O)[nH]1 | 28.8 | H···O 2.29 Å |
| CO[SiH2]C[SiH3] with c1ccoc1 | 17.5 | H···C 2.64 Å |
| O=C(O)[C@@H]1C=N1 with c1cnc[nH]1 | 60.6 | H···N 1.71 Å |

8
[OH-] and NN, energy gained on contact 100.9 kJ/mol
O -0.0667 1.6890 0.4221
H 0.3618 2.2417 1.0804
N 0.4285 -0.7111 -0.8542
N -0.5347 -1.0613 0.1891
H -0.1201 -0.6837 -1.7051
H 0.6340 0.2764 -0.6359
H 0.0009 -1.5983 0.8607
H -0.7038 -0.1528 0.6430

21
NCC[P@@H]CO and OC=O, energy gained on contact 35.5 kJ/mol
N 1.9740 -0.3462 -0.0704
C 0.7332 -1.1114 0.1117
C -0.4573 -0.2727 -0.3221
P -2.0357 -1.2184 -0.1744
C -2.3163 -1.1335 1.6547
O -2.0515 0.1099 2.2817
H 2.7731 -0.8916 0.2263
H 1.9486 0.4900 0.5051
H 0.7975 -2.0112 -0.5007
H 0.6022 -1.4292 1.1504
H -0.3449 0.0069 -1.3709
H -0.4985 0.6439 0.2660
H -2.9030 -0.1500 -0.5042
H -3.3421 -1.4669 1.8378
H -1.6572 -1.8569 2.1326
H -2.5988 0.7777 1.8633
O 2.0967 1.1747 -2.3195
C 1.8079 2.3783 -1.8563
O 1.5840 2.6559 -0.7023
H 2.0958 0.5325 -1.5463
H 1.7921 3.1182 -2.6626

18
CCO and CCO, energy gained on contact 27.5 kJ/mol
C 0.3902 -2.2581 1.0286
C 0.5472 -0.8668 1.6006
O -0.6688 -0.1162 1.5334
H 1.3405 -2.7900 1.0640
H 0.0566 -2.2045 -0.0060
H -0.3362 -2.8341 1.6037
H 1.2649 -0.2922 1.0194
H 0.9001 -0.9017 2.6333
H -1.3433 -0.5951 2.0193
C 0.4585 1.9995 -1.2408
C -0.7495 1.2828 -1.8116
O -0.8816 -0.0333 -1.3068
H 0.5554 2.9964 -1.6715
H 1.3671 1.4386 -1.4559
H 0.3639 2.1045 -0.1595
H -0.6561 1.1834 -2.8919
H -1.6565 1.8629 -1.6137
H -0.9523 0.0239 -0.3448